One bond to hydrogen stretched or pressed, calculated positions (Å) and forces (eV/Å, ±0.009). Atoms in the order of the SMILES, hydrogens last

molecule	bond	relaxed length (Å)	length (Å)	force on H, away from its neighbour (eV/Å)	energy above the relaxed shape (eV)
C=C(C)C(=C)CO/C=C\[Si](C)(C)C	C12–H28	1.090	1.004	3.694	0.148

C=C(C)C(=C)CO/C=C\[Si](C)(C)C:

{"atoms": ["C", "C", "C", "C", "C", "C", "O", "C", "C", "Si", "C", "C", "C", "H", "H", "H", "H", "H", "H", "H", "H", "H", "H", "H", "H", "H", "H", "H", "H", "H", "H", "H", "H"],
 "positions": [[4.053, -1.93, 0.057], [3.556, -0.871, 0.717], [4.415, -0.113, 1.688], [2.168, -0.419, 0.52], [1.651, 0.623, 1.185], [1.327, -1.195, -0.464], [0.009, -0.695, -0.595], [-0.127, 0.368, -1.436], [-1.284, 1.029, -1.538], [-2.809, 0.632, -0.545], [-2.451, 0.819, 1.279], [-3.368, -1.117, -0.887], [-4.141, 1.84, -1.057], [3.472, -2.503, -0.65], [5.072, -2.249, 0.22], [5.406, -0.558, 1.744], [3.978, -0.122, 2.687], [4.522, 0.929, 1.387], [2.24, 1.183, 1.895], [0.628, 0.927, 1.031], [1.222, -2.227, -0.131], [1.812, -1.209, -1.444], [0.765, 0.612, -2.006], [-1.284, 1.838, -2.26], [-3.339, 0.601, 1.876], [-2.13, 1.835, 1.517], [-1.662, 0.133, 1.586], [-4.171, -1.355, -0.334], [-3.63, -1.248, -1.938], [-2.568, -1.819, -0.649], [-4.37, 1.737, -2.12], [-5.063, 1.673, -0.5], [-3.826, 2.869, -0.882]],
 "forces": [[-0.016, 0.036, 0.025], [0.018, -0.029, -0.027], [-0.003, -0.009, 0.007], [-0.011, 0.008, 0.005], [0.007, -0.023, -0.014], [-0.01, -0.003, 0.026], [0.002, -0.009, 0.007], [-0.013, 0.021, -0.008], [-0.001, 0.006, 0.005], [0.057, -0.021, -0.05], [-0.013, 0.031, 0.005], [2.794, 0.803, -1.962], [0.013, 0.002, -0.039], [-0.007, -0.005, -0.003], [0.012, 0.002, 0.002], [0.001, -0.001, -0.003], [0.005, 0.002, -0.004], [-0.003, 0.007, 0.004], [0.006, 0.006, 0.005], [-0.006, 0.011, 0.003], [0.003, -0.002, -0.002], [0.008, -0.001, -0.018], [0.002, -0.005, -0.007], [0.008, 0.001, 0.0], [-0.002, 0.001, 0.004], [-0.004, -0.014, -0.003], [0.014, -0.017, 0.007], [-2.957, -0.864, 2.039], [0.072, 0.027, 0.0], [0.042, 0.034, -0.044], [0.001, 0.005, 0.018], [-0.016, -0.005, 0.015], [-0.005, 0.004, 0.007]]}